## Calculated reaction energies (gas phase, 298.15 K, from a machine-learned potential, ±0.03 eV)

{"reaction": "CCCSC[N+](=O)[O-] + hydrogen peroxide (OO) -> CCCS(=O)C[N+](=O)[O-] + water (O)", "type": "oxidation of the sulfur atom with hydrogen peroxide", "heat_of_reaction_ev": -2.061}
{"reaction": "CCCSC[N+](=O)[O-] + chlorine (ClCl) -> O=[N+]([O-])CSCCCCl + hydrogen chloride (Cl)", "type": "chlorination of a saturated carbon", "heat_of_reaction_ev": -1.239}
{"reaction": "CCCSC[N+](=O)[O-] + methane (C) -> propane (CCC) + CSC[N+](=O)[O-]", "type": "exchange of groups with methane", "heat_of_reaction_ev": 0.160}
{"reaction": "CCCSC[N+](=O)[O-] + chlorine (ClCl) -> CC(Cl)CSC[N+](=O)[O-] + hydrogen chloride (Cl)", "type": "chlorination of a saturated carbon", "heat_of_reaction_ev": -1.327}